# Deprotonation enthalpies of Fc1cnccc1S (calculated, gas phase, 298.15 K, ±0.5 kcal/mol)

ion formed,atom,deprotonation enthalpy (kcal/mol)
Fc1cnccc1[S-],S,329.4